Bonds broken and formed, computed (isolated molecules, 298.15 K, bond dissociation enthalpies in kJ/mol, ±2 kJ/mol):

C=COC(=O)COC(C)=O + Cl -> CC(=O)OCl + C=COC(C)=O
Broken: O-C in C=COC(=O)COC(C)=O 344.3, Cl-H in Cl 431.1
Formed: O-Cl in CC(=O)OCl 196.7, C-H in C=COC(C)=O 411.4
ΔH = 775.4 - 608.1 = 167.3 kJ/mol